**Computed conformers (isolated molecules, atoms numbered as in the SMILES, hydrogens last, ±0.4 kJ/mol)**

N#Cc1ccc(/C=N/Cc2ccc(N)cc2)cc1

conformer: shape, ΔE (kJ/mol)
- 1: C5-C6-C7-N8 -177°; C7-N8-C9-C10 121°; N8-C9-C10-C11 61°; C12-C13-N14-H26 -28°, 0.0
- 2: C5-C6-C7-N8 1°; C7-N8-C9-C10 116°; N8-C9-C10-C11 65°; C12-C13-N14-H26 27°, 0.1
- 3: C5-C6-C7-N8 179°; C7-N8-C9-C10 115°; N8-C9-C10-C11 59°; C12-C13-N14-H26 27°, 0.3
- 4: C5-C6-C7-N8 -176°; C7-N8-C9-C10 118°; N8-C9-C10-C11 145°; C12-C13-N14-H26 -155°, 1.0
- 5: C5-C6-C7-N8 -1°; C7-N8-C9-C10 119°; N8-C9-C10-C11 -180°; C12-C13-N14-H26 -156°, 1.9

N#Cc1ccc(C/N=C/C=O)cc1

- 1: C5-C6-C7-N8 47°; C6-C7-N8-C9 125°; N8-C9-C10-O11 -179°, 0.0
- 2: C5-C6-C7-N8 141°; C6-C7-N8-C9 -129°; N8-C9-C10-O11 179°, 0.0
- 3: C5-C6-C7-N8 -52°; C6-C7-N8-C9 -124°; N8-C9-C10-O11 179°, 0.1

N#Cc1ccc(C/N=C\C=O)cc1

- 1: C5-C6-C7-N8 169°; C6-C7-N8-C9 -176°; N8-C9-C10-O11 -4°, 0.0
- 2: C5-C6-C7-N8 67°; C6-C7-N8-C9 101°; N8-C9-C10-O11 -21°, 1.0
- 3: C5-C6-C7-N8 -26°; C6-C7-N8-C9 -159°; N8-C9-C10-O11 179°, 2.0
- 4: C5-C6-C7-N8 131°; C6-C7-N8-C9 -127°; N8-C9-C10-O11 179°, 2.3
- 5: C5-C6-C7-N8 144°; C6-C7-N8-C9 -96°; N8-C9-C10-O11 -177°, 3.4

N#Cc1ccc(C/N=C/[N+](=O)[O-])cc1

- 1: C5-C6-C7-N8 147°; C6-C7-N8-C9 -128°; N8-C9-N10-O11 -3°, 0.0
- 2: C5-C6-C7-N8 140°; C6-C7-N8-C9 -125°; N8-C9-N10-O11 179°, 0.1

N#Cc1ccc(C/N=C\[N+](=O)[O-])cc1

- 1: C5-C6-C7-N8 159°; C6-C7-N8-C9 -161°; N8-C9-N10-O11 -27°, 0.0
- 2: C5-C6-C7-N8 63°; C6-C7-N8-C9 105°; N8-C9-N10-O11 -36°, 0.4

NC(=O)/C=N\CC1CCC1

- 1: H11-N1-C2-O3 176°; N1-C2-C4-N5 159°; C4-N5-C6-C7 94°; N5-C6-C7-C8 64°, 0.0
- 2: H11-N1-C2-O3 0°; N1-C2-C4-N5 -83°; C4-N5-C6-C7 -114°; N5-C6-C7-C8 173°, 1.6
- 3: H11-N1-C2-O3 2°; N1-C2-C4-N5 -85°; C4-N5-C6-C7 122°; N5-C6-C7-C8 -76°, 2.9
- 4: H11-N1-C2-O3 0°; N1-C2-C4-N5 68°; C4-N5-C6-C7 -115°; N5-C6-C7-C8 -64°, 4.8
- 5: H11-N1-C2-O3 177°; N1-C2-C4-N5 73°; C4-N5-C6-C7 -126°; N5-C6-C7-C8 167°, 5.2